**Isomers of C10H17NO2, calculated (gas phase, 298.15 K, machine-learned potential, ±1 kJ/mol)**

{"isomer": "CC(=O)N[C@H](C=O)/C=C/C(C)(C)C", "enthalpy_above_the_lowest_of_these_kj_per_mol": 0.0}
{"isomer": "CC(=O)N[C@H](C=O)/C=C\\C(C)(C)C", "enthalpy_above_the_lowest_of_these_kj_per_mol": 10.9}